Bond dissociation enthalpies (computed, isolated molecules, 298.15 K, some bonds left out, from a machine-learned potential, ±0.4 kcal/mol):

CCCOCc1ccccc1:

bond: radicals formed; bond dissociation enthalpy (kcal/mol)
C-C: [CH3] (methyl radical) + [CH2]COCc1ccccc1; 90.6
C-C: [CH2]C (ethyl radical) + [CH2]OCc1ccccc1; 86.9
C-O: [CH2]CC + [O]Cc1ccccc1; 86.4
C-O: CCC[O] + [CH2]c1ccccc1 (benzyl radical); 73.2
C-C: [CH2]OCCC + [c]1ccccc1 (phenyl radical); 99.1
C-H: [CH2]CCOCc1ccccc1 + [H] (hydrogen atom); 101.8
C-H: C[CH]COCc1ccccc1 + [H] (hydrogen atom); 99.9
C-H: CC[CH]OCc1ccccc1 + [H] (hydrogen atom); 95.6
C-H: CCCO[CH]c1ccccc1 + [H] (hydrogen atom); 83.3
C-H: CCCOCc1[c]cccc1 + [H] (hydrogen atom); 112.6
C-H: CCCOCc1c[c]ccc1 + [H] (hydrogen atom); 112.5
C-H: CCCOCc1cc[c]cc1 + [H] (hydrogen atom); 112.8

CCOCBr:

C-C: [CH3] (methyl radical) + [CH2]OCBr; 89.6
C-O: [CH2]C (ethyl radical) + [O]CBr; 86.7
C-O: CC[O] + [CH2]Br; 87.6
C-Br: [CH2]OCC + [Br] (bromine atom); 69.4
C-H: [CH2]COCBr + [H] (hydrogen atom); 102.8
C-H: C[CH]OCBr + [H] (hydrogen atom); 96.7
C-H: CCO[CH]Br + [H] (hydrogen atom); 96.8

CCOCC(=O)OC:

C-C: [CH3] (methyl radical) + [CH2]OCC(=O)OC; 88.5
C-O: [CH2]C (ethyl radical) + COC(=O)C[O]; 87.6
C-O: CC[O] + [CH2]C(=O)OC; 79.6
C-C: [CH2]OCC + CO[C]=O; 87.9
C-O: CCOC[C]=O + C[O] (methoxy radical); 99.2
C-H: [CH2]COCC(=O)OC + [H] (hydrogen atom); 102.7
C-H: C[CH]OCC(=O)OC + [H] (hydrogen atom); 95.7
C-H: CCO[CH]C(=O)OC + [H] (hydrogen atom); 88.0
C-H: [CH2]OC(=O)COCC + [H] (hydrogen atom); 99.5

CCOCC(C)=O:

C-C: [CH3] (methyl radical) + [CH2]OCC(C)=O; 88.0
C-O: [CH2]C (ethyl radical) + CC(=O)C[O]; 85.3
C-O: CC[O] + [CH2]C(C)=O; 78.8
C-C: [CH2]OCC + C[C]=O (acetyl radical); 79.0
C-C: CCOC[C]=O + [CH3] (methyl radical); 84.7
C-H: [CH2]COCC(C)=O + [H] (hydrogen atom); 102.7
C-H: C[CH]OCC(C)=O + [H] (hydrogen atom); 95.6
C-H: CCO[CH]C(C)=O + [H] (hydrogen atom); 84.0
C-H: [CH2]C(=O)COCC + [H] (hydrogen atom); 95.6